# Computed reaction energies (gas phase, 298.15 K, from a machine-learned potential, ±3 kJ/mol)

| reaction | type | heat of reaction (kJ/mol) |
| --- | --- | --- |
| N#Cc1ccncc1S + O = NC(=O)c1ccncc1S | addition of water to the C≡N bond | -77 |
| N#Cc1ccncc1S + O[N+](=O)[O-] = N#Cc1ccnc([N+](=O)[O-])c1S + O | nitration of the aromatic ring with nitric acid | -101 |
| N#Cc1ccncc1S + ClCl = N#Cc1cc(Cl)ncc1S + Cl | chlorination of the aromatic ring | -121 |
| N#Cc1ccncc1S + ClCl = N#Cc1ccnc(Cl)c1S + Cl | chlorination of the aromatic ring | -125 |
| N#Cc1ccncc1S + O[N+](=O)[O-] = N#Cc1c(S)cncc1[N+](=O)[O-] + O | nitration of the aromatic ring with nitric acid | -91 |
| N#Cc1ccncc1S + C = C#N + Cc1ccncc1S | exchange of groups with methane | 25 |
| CSC1CN(C#N)CCO1 + ClCl = CSC1OCCN(C#N)C1Cl + Cl | chlorination of a saturated carbon | -128 |
| CSC1CN(C#N)CCO1 + O = CSC1CN(C(N)=O)CCO1 | addition of water to the C≡N bond | -130 |
| CSC1CN(C#N)CCO1 + OO = CS(=O)C1CN(C#N)CCO1 + O | oxidation of the sulfur atom with hydrogen peroxide | -205 |
| CSC1CN(C#N)CCO1 + ClCl = CSC1CN(C#N)C(Cl)CO1 + Cl | chlorination of a saturated carbon | -126 |